## Reaction enthalpies from bond strengths (calculated, isolated molecules, 298.15 K, bond dissociation enthalpies in kJ/mol, ±2 kJ/mol)

C=C=CCCC(C)=O + N (ammonia) → CC(=O)CN + C=C=CC
Broken: C-C in C=C=CCCC(C)=O 300.2, N-H in N (ammonia) 448.6
Formed: C-N in CC(=O)CN 337.7, C-H in C=C=CC 372.2
ΔH = 748.8 - 709.9 = 38.9 kJ/mol

C=C=CCCC=C + OO (hydrogen peroxide) → C=C=CCO + C=CCO (allyl alcohol)
Broken: C-C in C=C=CCCC=C 259.9, O-O in OO (hydrogen peroxide) 209.5
Formed: C-O in C=C=CCO 340.0, C-O in C=CCO (allyl alcohol) 331.2
ΔH = 469.4 - 671.2 = -201.8 kJ/mol